# Computed electron affinities of radicals (gas phase, 298.15 K, from a machine-learned potential, ±2 kJ/mol)

radical: anion, electron affinity (kJ/mol)
O=S(=O)([N]CCl)c1cccc(Cl)c1: O=S(=O)([N-]CCl)c1cccc(Cl)c1, 383
CP(C)CC(=O)C=C([O])S(C)=O: CP(C)CC(=O)C=C([O-])S(C)=O, 348
COC(=O)[CH]C(C)(C)Cc1ccccc1: COC(=O)[CH-]C(C)(C)Cc1ccccc1, 181